**Proton affinities, computed (gas phase, 298.15 K, machine-learned potential, ±0.6 kcal/mol)**

CP(C)N(c1cn[nH]c1)S(=O)(=O)c1nnc[nH]1

ion formed: atom; proton affinity (kcal/mol)
C[PH+](C)N(c1cn[nH]c1)S(=O)(=O)c1nnc[nH]1: P; 224.9
CP(C)N(c1cn[nH]c1)S(=O)(=O)c1[nH]cn[nH+]1: N; 219.8
CP(C)N(c1c[nH][nH+]c1)S(=O)(=O)c1nnc[nH]1: N; 216.9
CP(C)N(c1cn[nH]c1)S(=O)(=O)c1n[nH+]c[nH]1: N; 216.3
CP(C)N(c1cn[nH]c1)S(=O)(=[OH+])c1nnc[nH]1: O; 199.0

C=Cc1ccnc(C(N)=O)n1

C=Cc1cc[nH+]c(C(N)=O)n1: N; 224.6
C=Cc1ccnc(C(N)=O)[nH+]1: N; 223.7
C=Cc1ccnc(C(N)=[OH+])n1: O; 221.1

NCc1cc2cccc(-c3ccccc3)c2[nH]1

[NH3+]Cc1cc2cccc(-c3ccccc3)c2[nH]1: N; 217.9

CCC(=O)Nc1cccc(C2CC2)c1

CCC(=[OH+])Nc1cccc(C2CC2)c1: O; 215.4